Calculated positions (pm) and forces (nN, ±0.014), distorted molecules. Atoms in the order of the SMILES, hydrogens last

CC(C)C[C@@H](Br)B(O)O:

Energy above the relaxed shape: 23 zJ

atom x y z Fx Fy Fz
C1 126.7 -82.5 193.6 0.021 0.005 -0.014
C2 79.8 -20.3 62.6 0.023 0.115 -0.009
C3 180.1 -48.2 -48.7 -0.018 0.003 -0.027
C4 -59.6 -74.1 29.2 -0.300 5.452 0.446
C5 -119.0 -18.3 -100.1 -0.025 0.136 0.009
Br6 -295.7 -101.2 -126.4 -0.004 -0.015 -0.004
B7 -135.7 139.6 -101.3 0.052 -0.030 -0.034
O8 -28.3 212.4 -142.4 -0.022 -0.020 0.003
O9 -247.5 204.4 -60.2 -0.034 0.018 0.018
H10 136.7 -190.7 182.9 0.003 -0.004 0.014
H11 56.1 -63.1 274.4 -0.015 0.002 0.022
H12 223.8 -42.7 223.1 -0.018 -0.014 -0.013
H13 73.1 87.9 76.2 0.032 0.030 0.015
H14 156.0 6.5 -139.7 -0.003 -0.012 0.017
H15 280.4 -18.4 -18.0 -0.002 -0.004 0.002
H16 182.7 -154.9 -72.0 0.007 -0.003 0.006
H17 -127.5 -51.7 111.9 -0.006 0.130 0.007
H18 -55.0 -174.3 22.1 0.286 -5.800 -0.447
H19 -61.7 -52.0 -186.0 0.015 -0.007 -0.014
H20 -45.9 306.7 -138.7 0.001 0.017 0.010
H21 -319.9 143.8 -42.0 0.009 0.000 -0.007

C=C/C=C(\C(=O)C(F)F)c1ccc(N)cc1:

Energy above the relaxed shape: 1371 zJ

atom x y z Fx Fy Fz
C1 -442.1 38.1 -91.7 -2.571 -1.086 -0.529
C2 -344.1 -19.4 -14.7 -12.690 -3.005 -0.567
C3 -219.6 3.4 -43.7 15.768 8.477 -0.510
C4 -99.2 -17.9 25.4 -4.568 -5.988 1.852
C5 -119.6 -137.2 141.5 19.016 9.064 -21.789
O6 -206.7 -133.5 202.0 -23.658 -0.474 18.305
C7 -24.9 -240.6 135.7 0.197 -7.845 0.070
F8 69.7 -221.0 216.2 6.791 3.067 7.361
F9 37.3 -276.3 26.9 0.180 0.416 -5.904
C10 35.3 19.3 -0.4 -2.000 -0.139 -0.001
C11 118.7 48.2 97.3 -1.402 -0.007 13.795
C12 241.5 98.0 74.8 5.528 2.085 10.123
C13 280.9 118.2 -46.3 7.529 4.918 -7.484
N14 404.8 188.7 -73.9 2.408 -2.164 -3.156
C15 195.9 94.6 -153.4 19.669 8.044 -2.902
C16 96.4 40.5 -120.3 -26.763 -11.457 -6.008
H17 -404.9 117.8 -159.1 -1.450 -0.842 0.260
H18 -555.6 -5.3 -96.9 4.877 2.464 0.569
H19 -384.1 -98.8 45.1 0.837 -0.590 0.987
H20 -197.4 101.9 -101.6 -1.396 -2.954 -0.134
H21 -70.1 -328.4 170.4 -2.541 -2.552 0.677
H22 89.7 43.2 234.0 0.785 -0.032 -7.218
H23 318.6 135.4 164.2 -3.719 -2.047 -3.617
H24 468.8 173.0 3.0 0.076 0.300 0.006
H25 465.0 161.2 -166.4 -4.009 0.910 4.612
H26 232.6 104.3 -249.9 0.534 0.590 -2.562
H27 22.2 10.9 -215.3 2.569 0.848 3.766

O=C(O)[C@@H](Nc1ccc(C(F)(F)F)cc1)B(O)O:

Energy above the relaxed shape: 493 zJ

atom x y z Fx Fy Fz
O1 363.2 -162.8 -45.3 -7.522 -0.526 -1.659
C2 235.4 -163.0 -76.2 13.948 0.805 12.886
O3 199.3 -151.8 -190.6 -4.141 0.083 -9.158
C4 135.0 -159.7 40.9 2.623 3.407 -4.718
N5 10.1 -140.2 -14.0 -9.003 1.977 -0.676
C6 -54.2 -7.9 -11.9 4.239 1.776 -1.569
C7 -192.3 15.4 -9.5 4.102 -9.004 0.681
C8 -245.3 132.6 -15.3 3.179 9.135 -0.963
C9 -162.9 247.9 -28.9 2.972 2.161 0.124
C10 -221.8 393.8 -32.2 5.094 -6.462 -9.072
F11 -137.4 489.7 -14.2 2.189 1.690 1.018
F12 -315.6 398.7 44.0 -8.659 1.781 7.704
F13 -273.7 414.7 -159.7 0.446 -0.001 0.514
C14 -21.3 235.8 -35.3 -6.391 -6.134 0.484
C15 29.8 105.7 -31.4 1.715 -1.634 0.637
B16 144.7 -285.6 113.7 5.826 -5.634 4.682
O17 268.3 -340.7 151.8 -2.776 0.185 -0.363
O18 32.6 -344.5 153.5 -1.735 -6.510 3.516
H19 102.3 -158.3 -184.7 -1.238 0.366 -0.690
H20 166.6 -77.7 101.7 0.699 0.851 0.942
H21 -59.0 -207.1 23.8 0.953 0.631 -0.684
H22 -249.1 -74.3 -1.4 -1.348 -0.650 0.176
H23 -343.4 151.6 -11.7 -5.820 0.355 0.258
H24 39.1 314.9 -44.2 3.363 4.635 -0.566
H25 141.4 90.3 -40.2 -2.218 0.400 0.190
H26 346.3 -299.5 113.4 -0.275 0.640 -0.467
H27 44.4 -436.8 206.6 -0.219 5.675 -3.225

OCCC1=C[C@@H]1c1ccc(C(F)(F)F)cc1:

Energy above the relaxed shape: 71 zJ

atom x y z Fx Fy Fz
O1 -27.7 268.3 5.9 -2.154 0.431 -1.608
C2 81.0 270.5 88.4 1.815 1.216 2.715
C3 214.0 255.1 13.5 -0.113 2.362 2.037
C4 222.4 124.6 -47.4 1.592 -2.106 -2.593
C5 251.6 50.0 -150.8 -0.922 0.271 2.767
C6 206.2 -25.7 -27.4 -1.846 1.353 -0.652
C7 62.5 -75.9 -20.0 2.436 -0.390 0.718
C8 -31.1 -44.3 -115.9 -3.636 -1.247 1.055
C9 -165.7 -93.5 -100.8 3.688 1.253 -0.447
C10 -193.1 -173.8 8.6 -3.959 0.447 -2.902
C11 -332.5 -228.3 21.5 -1.530 -1.221 0.264
F12 -335.6 -365.5 16.2 0.246 1.906 0.358
F13 -415.3 -187.2 -77.7 0.909 -0.161 1.461
F14 -388.8 -193.4 141.2 0.594 -0.501 -1.797
C15 -100.6 -209.1 100.4 1.697 -0.091 1.193
C16 26.5 -158.6 86.8 2.711 -1.012 1.788
H17 -48.7 178.6 -20.3 0.080 -0.290 0.020
H18 78.5 367.1 145.2 0.204 -1.039 -1.112
H19 74.5 193.9 166.0 0.058 -0.384 0.012
H20 222.2 337.9 -58.6 0.090 -0.766 0.023
H21 295.5 269.4 88.6 -0.680 -0.369 -0.794
H22 281.3 35.7 -250.7 0.422 -0.018 -1.295
H23 279.0 -77.4 33.5 -0.019 -0.396 0.207
H24 -7.8 18.7 -198.3 0.401 0.560 -0.946
H25 -237.2 -67.7 -177.1 -0.391 -0.220 0.289
H26 -128.9 -274.8 179.6 0.093 -0.423 0.734
H27 107.2 -190.0 160.1 -1.781 0.832 -1.492

N#Cc1ccc(CN(C=O)CC2CCC2)cc1:

Energy above the relaxed shape: 340 zJ

atom x y z Fx Fy Fz
N1 86.3 2.2 -568.6 1.845 0.986 -4.043
C2 48.9 -18.0 -463.4 -2.072 -1.356 3.192
C3 -11.6 -49.1 -337.1 1.887 1.316 -2.891
C4 21.8 -165.4 -273.1 2.998 -2.116 -2.393
C5 -29.3 -188.1 -151.1 0.483 -4.832 4.064
C6 -111.8 -96.8 -86.0 1.493 -2.840 1.077
C7 -168.2 -132.7 46.4 -3.175 1.825 2.569
N8 -157.8 -31.0 154.9 12.017 -5.833 -0.666
C9 -239.4 64.8 172.4 -3.641 0.416 0.552
O10 -342.5 63.7 110.1 -3.436 2.674 -1.202
C11 -18.5 -28.5 224.3 -1.954 -3.900 -0.240
C12 101.0 11.6 142.3 -2.213 1.598 -3.300
C13 229.0 46.2 209.8 1.837 -0.497 -1.138
C14 255.8 163.6 112.3 -3.718 3.146 4.519
C15 94.0 158.8 85.3 6.136 -3.363 0.950
C16 -136.7 16.9 -151.6 -5.112 7.154 -0.136
C17 -91.8 44.6 -280.9 0.621 -5.206 5.307
H18 94.6 -234.8 -322.7 -1.535 1.060 1.058
H19 -2.2 -286.9 -98.5 -0.791 2.647 -1.259
H20 -128.5 -222.2 90.0 0.840 -0.805 -0.282
H21 -277.5 -147.1 40.5 0.600 -0.096 -0.577
H22 -213.2 122.8 258.3 -0.113 2.027 0.903
H23 -0.3 -134.2 268.4 -0.772 2.587 -0.915
H24 -27.9 40.8 305.3 -0.172 0.592 1.025
H25 126.3 -56.2 59.1 -0.871 0.101 0.385
H26 299.3 -34.4 213.1 1.090 -0.598 0.001
H27 212.9 76.4 307.4 -0.461 1.447 3.268
H28 316.0 132.4 34.0 1.399 -0.507 -2.746
H29 291.6 264.5 157.4 -0.616 -3.035 -1.257
H30 72.1 174.1 -14.1 -1.691 0.460 -3.261
H31 47.6 223.5 151.6 -1.647 1.990 1.796
H32 -210.8 96.4 -106.8 2.502 -2.761 -1.021
H33 -125.2 123.9 -329.1 -1.761 5.722 -3.335

C[C@@H](N)CCC#N:

Energy above the relaxed shape: 38 zJ

atom x y z Fx Fy Fz
C1 107.5 110.9 124.8 1.539 1.725 0.353
C2 11.2 12.2 61.0 1.683 1.790 0.373
N3 -122.0 28.2 105.4 -3.238 -0.925 3.404
C4 14.4 28.0 -88.5 0.811 -3.044 -0.172
C5 -62.0 -84.6 -160.4 -1.056 1.761 0.287
C6 -4.4 -214.2 -137.1 1.908 -3.722 1.150
N7 45.8 -317.2 -111.0 -1.387 2.790 -0.828
H8 80.6 216.4 104.2 -0.055 -0.765 -0.364
H9 214.1 99.4 94.7 -1.221 -0.201 0.042
H10 105.5 105.3 233.5 -0.092 -0.467 0.174
H11 44.0 -84.6 93.1 0.222 -1.321 -0.381
H12 -134.8 -1.9 205.2 0.409 0.629 -2.330
H13 -154.1 124.0 102.1 0.222 0.222 -0.201
H14 -23.4 122.6 -117.4 -0.748 1.483 -0.411
H15 116.8 20.3 -119.4 1.023 0.381 -0.476
H16 -66.4 -64.8 -266.3 0.088 -0.037 -0.640
H17 -164.3 -83.3 -123.2 -0.105 -0.301 0.020

O=C(/C=C\[C@@H](O)[C@@H]1CO1)[C@H]1CO1:

Energy above the relaxed shape: 804 zJ

atom x y z Fx Fy Fz
O1 -170.9 84.3 -27.2 8.539 3.346 -6.190
C2 -60.3 114.9 -105.4 -7.383 -9.954 8.967
C3 57.3 10.0 -103.2 -4.275 10.571 -4.067
C4 56.3 -102.3 -41.1 5.248 1.021 -3.338
C5 -39.3 -157.6 40.2 2.075 -7.208 5.426
O6 2.8 -299.6 49.3 -2.788 -0.183 1.217
C7 -21.0 -116.1 180.3 -11.501 12.116 0.871
C8 59.8 -138.7 290.1 2.676 -3.839 2.537
O9 -84.2 -189.3 290.1 3.496 0.370 -1.314
C10 -71.0 220.3 -198.1 2.557 2.878 0.306
C11 52.0 316.5 -210.4 -8.603 -5.549 -3.225
O12 10.4 220.7 -307.4 3.628 -0.665 -2.078
H13 124.2 52.0 -177.9 1.535 -1.660 0.647
H14 147.9 -151.8 -60.4 0.885 -2.029 0.466
H15 -136.2 -147.8 4.9 -3.139 0.458 -0.492
H16 -50.1 -326.9 129.0 1.239 -0.367 -1.718
H17 -95.6 10.4 187.6 4.179 -5.246 -0.628
H18 92.8 -68.4 373.7 -1.119 -1.525 -2.573
H19 122.0 -227.0 261.1 0.197 1.231 2.024
H20 -167.1 252.0 -218.4 -2.977 1.540 0.045
H21 21.0 407.6 -232.5 -1.224 6.515 -1.409
H22 122.2 296.6 -146.1 6.755 -1.822 4.527